Computed enthalpies of homolysis (gas phase, 298.15 K, ±1.9 kJ/mol)

OCc1cc(O)[nH]n1

| bond | radicals formed | enthalpy of homolysis (kJ/mol) |
| --- | --- | --- |
| O-H | [O]c1cc(CO)n[nH]1 + [H] (hydrogen atom) | 323 |
| C-H | O[CH]c1cc(O)[nH]n1 + [H] (hydrogen atom) | 348 |
| C-O | [OH] (hydroxyl radical) + [CH2]c1cc(O)[nH]n1 | 350 |
| N-H | OCC1=N[N]C(O)=C1 + [H] (hydrogen atom) | 395 |
| C-C | [CH2]O + Oc1c[c]n[nH]1 | 440 |
| O-H | [O]Cc1cc(O)[nH]n1 + [H] (hydrogen atom) | 443 |
| C-O | OCc1c[c][nH]n1 + [OH] (hydroxyl radical) | 485 |
| C-H | OCc1[c]c(O)[nH]n1 + [H] (hydrogen atom) | 507 |

OCc1cc(S)n[nH]1

| bond | radicals formed | enthalpy of homolysis (kJ/mol) |
| --- | --- | --- |
| S-H | OCc1cc([S])n[nH]1 + [H] (hydrogen atom) | 338 |
| C-O | [OH] (hydroxyl radical) + [CH2]c1cc(S)n[nH]1 | 340 |
| C-H | O[CH]c1cc(S)n[nH]1 + [H] (hydrogen atom) | 353 |
| C-S | OCc1c[c]n[nH]1 + [SH] (sulfanyl radical) | 385 |
| N-H | OCC1=CC(S)=N[N]1 + [H] (hydrogen atom) | 409 |
| O-H | [O]Cc1cc(S)n[nH]1 + [H] (hydrogen atom) | 441 |
| C-C | [CH2]O + Sc1c[c][nH]n1 | 448 |
| C-H | OCc1[c]c(S)n[nH]1 + [H] (hydrogen atom) | 507 |

Oc1cc(-c2ccccc2)n[nH]1

| bond | radicals formed | enthalpy of homolysis (kJ/mol) |
| --- | --- | --- |
| O-H | [O]c1cc(-c2ccccc2)n[nH]1 + [H] (hydrogen atom) | 318 |
| N-H | OC1=CC(c2ccccc2)=N[N]1 + [H] (hydrogen atom) | 381 |
| C-H | Oc1cc(-c2[c]cccc2)n[nH]1 + [H] (hydrogen atom) | 469 |
| C-H | Oc1cc(-c2c[c]ccc2)n[nH]1 + [H] (hydrogen atom) | 471 |
| C-H | Oc1cc(-c2cc[c]cc2)n[nH]1 + [H] (hydrogen atom) | 472 |
| C-O | [OH] (hydroxyl radical) + [c]1cc(-c2ccccc2)n[nH]1 | 485 |
| C-H | Oc1[c]c(-c2ccccc2)n[nH]1 + [H] (hydrogen atom) | 504 |
| C-C | Oc1c[c]n[nH]1 + [c]1ccccc1 (phenyl radical) | 517 |

Oc1cc(Br)[nH]n1

| bond | radicals formed | enthalpy of homolysis (kJ/mol) |
| --- | --- | --- |
| C-Br | Oc1c[c][nH]n1 + [Br] (bromine atom) | 359 |
| O-H | [O]c1cc(Br)[nH]n1 + [H] (hydrogen atom) | 370 |
| N-H | OC1=N[N]C(Br)=C1 + [H] (hydrogen atom) | 405 |
| C-O | [OH] (hydroxyl radical) + Brc1c[c]n[nH]1 | 491 |
| C-H | Oc1[c]c(Br)[nH]n1 + [H] (hydrogen atom) | 514 |